Calculated reaction thermochemistry (gas phase, 298.15 K, from a machine-learned potential, ±3 kJ/mol):

reaction: ΔH (kJ/mol) | Gibbs energy of reaction (kJ/mol)
FC(F)(F)c1c[nH]c(-c2ccccc2)n1 + ClCl = FC(F)(F)c1c[nH]c(-c2ccc(Cl)cc2)n1 + Cl: -121 | -119
FC(F)(F)c1c[nH]c(-c2ccccc2)n1 + O[N+](=O)[O-] = O=[N+]([O-])c1[nH]c(-c2ccccc2)nc1C(F)(F)F + O: -95 | -87
FC(F)(F)c1c[nH]c(Cc2ccccc2)n1 + C = Cc1ccccc1 + Cc1nc(C(F)(F)F)c[nH]1: 14 | -3
FC(F)(F)c1c[nH]c(Cc2ccccc2)n1 + C = Cc1c[nH]c(Cc2ccccc2)n1 + FC(F)F: 20 | 11
FC(F)(F)c1c[nH]cn1 + O[N+](=O)[O-] = O=[N+]([O-])c1nc(C(F)(F)F)c[nH]1 + O: -100 | -94
FC(F)(F)c1c[nH]cn1 + ClCl = FC(F)(F)c1nc[nH]c1Cl + Cl: -96 | -93
Fc1c[nH]c(Br)n1 + O[N+](=O)[O-] = O=[N+]([O-])c1[nH]c(Br)nc1F + O: -102 | -96
Fc1c[nH]c(Br)n1 + ClCl = Fc1nc(Br)[nH]c1Cl + Cl: -99 | -98
Fc1c[nH]c(C(F)(F)F)n1 + ClCl = Fc1nc(C(F)(F)F)[nH]c1Cl + Cl: -98 | -96
Fc1c[nH]c(C(F)(F)F)n1 + O[N+](=O)[O-] = O=[N+]([O-])c1[nH]c(C(F)(F)F)nc1F + O: -95 | -89
Fc1c[nH]c(Cl)n1 + ClCl = Fc1nc(Cl)[nH]c1Cl + Cl: -99 | -98
Fc1c[nH]c(Cl)n1 + O[N+](=O)[O-] = O=[N+]([O-])c1[nH]c(Cl)nc1F + O: -102 | -96
Fc1c[nH]c(S)n1 + ClCl = Fc1nc(S)[nH]c1Cl + Cl: -100 | -99
Fc1c[nH]c(S)n1 + O[N+](=O)[O-] = O=[N+]([O-])c1[nH]c(S)nc1F + O: -108 | -100